## Proton affinities, computed (isolated molecules, 298.15 K, ±1.9 kJ/mol)

### CN(C=O)CN

{"ion_formed": "CN(C=[OH+])CN", "atom": "O", "proton_affinity_kj_per_mol": 914}
{"ion_formed": "CN(C=O)C[NH3+]", "atom": "N", "proton_affinity_kj_per_mol": 913}

### CN(C=O)COC(F)(F)F

{"ion_formed": "CN(C=[OH+])COC(F)(F)F", "atom": "O", "proton_affinity_kj_per_mol": 848}

### CN(C=O)CS

{"ion_formed": "CN(C=[OH+])CS", "atom": "O", "proton_affinity_kj_per_mol": 868}

### CN(C=O)CS(C)(=O)=O

{"ion_formed": "CN(C=[OH+])CS(C)(=O)=O", "atom": "O", "proton_affinity_kj_per_mol": 867}